Calculated electron affinities of radicals (isolated molecules, 298.15 K, from a machine-learned potential, ±2 kJ/mol)

| radical | anion | electron affinity (kJ/mol) |
| --- | --- | --- |
| CC(C)([O])CS(C)(=O)=O | CC(C)([O-])CS(C)(=O)=O | 275 |
| CC(C)(O)[CH]S(C)(=O)=O | CC(C)(O)[CH-]S(C)(=O)=O | 222 |
| [CH2]S(=O)(=O)CC(C)(C)O | [CH2-]S(=O)(=O)CC(C)(C)O | 247 |